# Bonds broken and formed (calculated, isolated molecules, 298.15 K, bond dissociation enthalpies in kcal/mol, machine-learned potential, ±0.5 kcal/mol)

C=CCC(C)C(=O)OC + [H][H] (hydrogen) -> C (methane) + C=CCC(C)C(=O)O: ΔH -22.3 kcal/mol
  broken: C-O in C=CCC(C)C(=O)OC 87.8, H-H in [H][H] (hydrogen) 104.1
  formed: C-H in C (methane) 104.7, O-H in C=CCC(C)C(=O)O 109.5

C#CC(CC#N)C(=O)O + BrBr (bromine) -> C#CBr (bromoacetylene) + N#CCC(Br)C(=O)O: ΔH 5.5 kcal/mol
  broken: C-C in C#CC(CC#N)C(=O)O 115.9, Br-Br in BrBr (bromine) 46.0
  formed: C-Br in C#CBr (bromoacetylene) 95.3, C-Br in N#CCC(Br)C(=O)O 61.1

CS(=O)(=O)CC1CCO1 + ClCl (chlorine) -> ClC1CCO1 + CS(=O)(=O)CCl: ΔH -17.0 kcal/mol
  broken: C-C in CS(=O)(=O)CC1CCO1 92.0, Cl-Cl in ClCl (chlorine) 57.8
  formed: C-Cl in ClC1CCO1 84.4, C-Cl in CS(=O)(=O)CCl 82.4

CN(C)CS(C)(=O)=O + S (hydrogen sulfide) -> CS(=O)(=O)CS + CNC (dimethylamine): ΔH 2.0 kcal/mol
  broken: C-N in CN(C)CS(C)(=O)=O 82.0, S-H in S (hydrogen sulfide) 90.9
  formed: C-S in CS(=O)(=O)CS 77.1, N-H in CNC (dimethylamine) 93.8

NC(=O)N1CCNCC1 + O (water) -> NC(=O)N1CCN(O)CC1 + [H][H] (hydrogen): ΔH 46.5 kcal/mol
  broken: N-H in NC(=O)N1CCNCC1 94.7, O-H in O (water) 118.6
  formed: N-O in NC(=O)N1CCN(O)CC1 62.7, H-H in [H][H] (hydrogen) 104.1